**Enthalpies of isomers (computed, gas phase, 298.15 K)**

C11H19NO4S3 (±0.3 kcal/mol):

isomer: enthalpy above the lowest of these (kcal/mol)
- NS(=O)(=O)[C@]1(SC[C@@H]2CC[C@@](O)(C=O)C2)CCCS1: 0.4
- NS(=O)(=O)[C@]1(SC[C@@H]2CC[C@](O)(C=O)C2)CCCS1: 0.0
- NS(=O)(=O)[C@]1(SC[C@H]2CC[C@@](O)(C=O)C2)CCCS1: 0.4
- NS(=O)(=O)[C@]1(SC[C@H]2CC[C@](O)(C=O)C2)CCCS1: 1.5

C6H9NO2S (±0.2 kcal/mol):

- NC(=O)[C@H]1CO[C@@H]2SC[C@H]21: 28.2
- NC(=O)[C@H]1CO[C@H]2SC[C@@H]21: 28.4
- NC(=O)[C@H]1CO[C@@H]2SC[C@@H]21: 0.0
- NC(=O)[C@H]1CO[C@H]2SC[C@H]21: 1.9

C5H4BrN (±0.17 kcal/mol):

- C#C/N=C\C=C/Br: 1.0
- C#C/N=C/C=C\Br: 0.1
- C#C/N=C/C=C/Br: 0.0
- C#C/N=C\C=C\Br: 0.7

C13H20 (±0.2 kcal/mol):

- C#CC[C@H]1C=CCC[C@@H]1C(C)(C)C: 0.0
- C#CC[C@H]1C=CCC[C@H]1C(C)(C)C: 1.2

C11H7N5O3 (±0.8 kcal/mol):

- O=Cc1nc2nc(OC(=O)n3cccn3)ccc2[nH]1: 0.0
- N#Cc1cc(COc2ccccn2)nc([N+](=O)[O-])n1: 76.6
- C#Cc1cnnnc1NC(=O)c1ccoc1C(N)=O: 65.1

C4H8ClNO (±0.3 kcal/mol):

- COCCC(=N)Cl: 35.6
- ClCN1CCCO1: 62.6
- C[C@H](Cl)CC(N)=O: 0.0
- C[C@H](CCl)C(N)=O: 1.6
- N=C(CO)CCCl: 28.4
- N=C(Cl)CCCO: 24.3
- CN(C)[C@H]1O[C@@H]1Cl: 56.5
- COC[C@H]1N[C@@H]1Cl: 58.4